**Conformers (calculated, gas phase, atoms numbered as in the SMILES, hydrogens last, ±0.4 kJ/mol)**

N#Cn1c(F)nc(O)c1O[C@@H](CC(=O)CCl)C(=O)OCC(F)F

conformer,shape,ΔE (kJ/mol)
1,N6-C7-O8-H24 179°; C7-C9-O10-C11 80°; C9-O10-C11-C12 135°; O10-C11-C12-C13 -79°; C11-C12-C13-O14 -24°; hydrogen bond O8-H···O18 1.89 Å,0.00
2,N6-C7-O8-H24 -178°; C7-C9-O10-C11 -78°; C9-O10-C11-C12 151°; O10-C11-C12-C13 -66°; C11-C12-C13-O14 -11°; hydrogen bond O8-H···O14 1.88 Å,8.96
3,N6-C7-O8-H24 -173°; C7-C9-O10-C11 79°; C9-O10-C11-C12 116°; O10-C11-C12-C13 -81°; C11-C12-C13-O14 -19°,16.27
4,N6-C7-O8-H24 0°; C7-C9-O10-C11 14°; C9-O10-C11-C12 162°; O10-C11-C12-C13 -70°; C11-C12-C13-O14 -21°,17.09
5,N6-C7-O8-H24 23°; C7-C9-O10-C11 20°; C9-O10-C11-C12 161°; O10-C11-C12-C13 -72°; C11-C12-C13-O14 -15°,17.58

FC(F)(F)[C@@H]1[C@@H](Cl)[C@@H]2CCSC[C@@H]21

conformer,shape,ΔE (kJ/mol)
1,F1-C2-C5-C6 -79°,0.00
2,F1-C2-C5-C6 167°,5.35
3,F1-C2-C5-C6 164°,23.38

FC(F)(F)[C@@H]1[C@@H](Cl)[C@@H]2CCSC[C@H]21

conformer,shape,ΔE (kJ/mol)
1,F1-C2-C5-C6 49°; C6 on C8 equatorial; C5 on C13 equatorial,0.00
2,F1-C2-C5-C6 -70°,14.44

FC(F)(F)[C@@H]1[C@@H](Cl)[C@H]2CCSC[C@@H]21

conformer,shape,ΔE (kJ/mol)
1,F1-C2-C5-C6 48°; C6 on C8 equatorial; C5 on C13 equatorial,0.00
2,F1-C2-C5-C6 -71°,11.92

Nc1ccc(N[C@@H](Br)C(=O)O)cc1

conformer,shape,ΔE (kJ/mol)
1,H14-N1-C2-C3 -29°; C4-C5-N6-C7 -174°; C5-N6-C7-Br8 68°; N6-C7-C9-O10 -25°; C7-C9-O11-H20 177°,0.00
2,H14-N1-C2-C3 -154°; C4-C5-N6-C7 7°; C5-N6-C7-Br8 69°; N6-C7-C9-O10 143°; C7-C9-O11-H20 -179°,6.28
3,H14-N1-C2-C3 27°; C4-C5-N6-C7 -3°; C5-N6-C7-Br8 71°; N6-C7-C9-O10 1°; C7-C9-O11-H20 19°,11.59
4,H14-N1-C2-C3 27°; C4-C5-N6-C7 109°; C5-N6-C7-Br8 156°; N6-C7-C9-O10 -21°; C7-C9-O11-H20 178°,24.70
5,H14-N1-C2-C3 26°; C4-C5-N6-C7 -21°; C5-N6-C7-Br8 -55°; N6-C7-C9-O10 -154°; C7-C9-O11-H20 -8°,26.81

O=[N+]([O-])[C@@H]1CC[C@@H](c2ccc(F)cc2)C1

conformer,shape,ΔE (kJ/mol)
1,O1-N2-C4-C5 -120°; C6-C7-C8-C9 57°,0.00
2,O1-N2-C4-C5 74°; C6-C7-C8-C9 58°,0.00
3,O1-N2-C4-C5 -104°; C6-C7-C8-C9 8°,2.32
4,O1-N2-C4-C5 53°; C6-C7-C8-C9 -81°,3.34